## Torsional energies (calculated, isolated molecules, the rest relaxed at each angle, atoms numbered as in the SMILES, hydrogens last, from a machine-learned potential, ±0.1 kcal/mol)

### O=CC(=O)C(F)(F)F

| C2-C3-C5-F6 angle (degrees) | relative energy (kcal/mol) |
| --- | --- |
| 0 | 2.6 |
| 60 | 0.0 |
| 120 | 2.6 |
| 180 | 0.0 |
| 240 | 2.6 |
| 300 | 0.0 |

### C[C@@H](Br)c1cccs1

| C1-C2-C4-C5 angle (degrees) | relative energy (kcal/mol) |
| --- | --- |
| 0 | 0.5 |
| 60 | 2.2 |
| 120 | 0.2 |
| 180 | 1.1 |
| 240 | 1.5 |
| 300 | 0.9 |

### C/N=C/CC(C)=O

| C3-C4-C5-C6 angle (degrees) | relative energy (kcal/mol) |
| --- | --- |
| 0 | 1.7 |
| 60 | 0.5 |
| 120 | 0.3 |
| 180 | 0.1 |
| 240 | 0.3 |
| 300 | 0.5 |

### C[Si](C)(C)[C@@H]1C=C(c2ccncc2)C1

| C1-Si2-C5-C6 angle (degrees) | relative energy (kcal/mol) |
| --- | --- |
| 0 | 2.3 |
| 60 | 0.1 |
| 120 | 2.3 |
| 180 | 0.1 |
| 240 | 2.3 |
| 300 | 0.1 |